Tautomeric equilibria (calculated, gas phase, 298.15 K, machine-learned potential, ±1.7 kJ/mol):

tautomer A: tautomer B, ΔH (A to B) (kJ/mol), ΔG (A to B) (kJ/mol)
- O=C(O)CC=C=[N+]([O-])O: O=C(O)C=CC[N+](=O)[O-], -163.4, -158.7
- O=C(O)C=CC=[N+]([O-])O: O=C(O)C=CC[N+](=O)[O-], -20.8, -21.2
- O=[N+]([O-])C=CC=C(O)O: O=C(O)C=CC[N+](=O)[O-], -74.8, -75.1